Geometry and vibrations (calculated, gas phase, Å, at the energy minimum)

Nc1nccc(S)n1, C4H5N3S:

13
C4H5N3S
S 2.055 0.972 -1.919
N 0.067 -0.590 2.331
H 2.936 0.871 -0.918
N -1.403 -0.416 0.573
H 1.018 -0.741 2.610
H -2.598 -0.162 -1.077
H -0.655 -1.104 2.799
C -0.147 -0.300 1.019
N 0.924 0.103 0.318
C -0.568 0.368 -1.528
C 0.698 0.434 -0.947
H -0.742 0.641 -2.557
C -1.586 -0.074 -0.703

Vibrational wavenumbers, cm⁻¹: 163, 192, 240, 279, 380, 410, 440, 449, 510, 600, 664, 720, 803, 816, 901, 955, 1003, 1005, 1061, 1148, 1220, 1242, 1364, 1464, 1484, 1600, 1616, 1646, 2716, 3179, 3225, 3614, 3746
Zero-point energy: 58.4 kcal/mol
Entropy at 298.15 K (vibrations below 60 cm^-1 counted as 60): 349.7 J/(mol K)
Rotational constants (GHz): 3.620, 1.302, 0.958

C=C[C@@H](CC(=O)O)SC#N, C6H7NO2S:

17
C6H7NO2S
O 2.302 0.174 1.482
H -0.093 1.587 -0.118
C -2.139 0.580 1.323
O 2.036 2.327 0.922
N -2.947 1.366 1.040
S -0.951 -0.550 1.727
H -1.475 -2.356 -2.504
C -0.967 -0.976 -1.002
H 2.769 2.405 1.546
H -1.773 -0.291 -1.240
C -0.059 -0.572 0.113
H -0.011 -2.796 -1.466
H 0.696 -1.339 0.289
H 1.071 0.756 -1.132
C 1.729 1.022 0.850
C 0.621 0.764 -0.136
C -0.809 -2.102 -1.694

Vibrational wavenumbers, cm⁻¹: 37, 51, 72, 98, 114, 146, 262, 299, 341, 374, 399, 459, 524, 550, 619, 642, 671, 695, 734, 899, 945, 954, 980, 1022, 1097, 1140, 1187, 1211, 1253, 1295, 1327, 1338, 1433, 1464, 1469, 1691, 1816, 2201, 3050, 3088, 3110, 3148, 3162, 3245, 3768
Zero-point energy: 77.7 kcal/mol
Entropy at 298.15 K (vibrations below 60 cm^-1 counted as 60): 438.3 J/(mol K)
Rotational constants (GHz): 1.367, 0.859, 0.675